Conformers of C#CC[C@@H]1C[C@H]1OC(C)=O, calculated (gas phase, atoms numbered as in the SMILES, hydrogens last, from a machine-learned potential, ±0.1 kcal/mol)

{"conformer": "1", "shape": "C2-C3-C4-C5 34°; C5-C6-O7-C8 153°; C6-O7-C8-C9 -179°", "delta_e_kcal_per_mol": 0.00}
{"conformer": "2", "shape": "C2-C3-C4-C5 -82°; C5-C6-O7-C8 157°; C6-O7-C8-C9 -179°", "delta_e_kcal_per_mol": 0.42}
{"conformer": "3", "shape": "C2-C3-C4-C5 36°; C5-C6-O7-C8 -93°; C6-O7-C8-C9 178°", "delta_e_kcal_per_mol": 0.59}
{"conformer": "4", "shape": "C2-C3-C4-C5 153°; C5-C6-O7-C8 -93°; C6-O7-C8-C9 178°", "delta_e_kcal_per_mol": 0.95}
{"conformer": "5", "shape": "C2-C3-C4-C5 -84°; C5-C6-O7-C8 -94°; C6-O7-C8-C9 179°", "delta_e_kcal_per_mol": 1.03}